Geometry and vibrations of C#C[C@H](C=C)OC=N, C6H7NO (computed, isolated molecules, Å, at the energy minimum)

15
C#C[C@H](C=C)OC=N
C 1.6983 2.3494 0.3355
C 1.1118 1.3042 0.2233
C -0.8301 1.0336 -1.8703
C -0.5777 0.0080 -1.0626
H -0.3903 -3.3628 1.2513
H 2.2176 3.2689 0.4435
H -1.0851 -0.9394 -1.1840
O -0.2588 -0.2338 1.3172
H -0.3187 1.9792 -1.7576
C -0.4728 -1.5254 1.5990
H 1.1446 -0.7678 -0.0892
N -0.1481 -2.4750 0.8272
C 0.4170 0.0307 0.0632
H -1.5540 0.9410 -2.6663
H -0.9536 -1.6109 2.5698

Vibrational wavenumbers, cm⁻¹: 76, 97, 150, 166, 231, 290, 356, 410, 504, 586, 647, 668, 678, 734, 832, 922, 961, 972, 1002, 1026, 1042, 1089, 1140, 1296, 1320, 1351, 1368, 1401, 1450, 1686, 1693, 2187, 3069, 3135, 3155, 3193, 3249, 3464, 3540
Zero-point energy: 306 kJ/mol
Entropy at 298.15 K (vibrations below 60 cm^-1 counted as 60): 376.6 J/(mol K)
Rotational constants (GHz): 3.234, 1.537, 1.140